**Calculated reaction energies (gas phase, 298.15 K, ±0.02 to 0.05 eV)**

{"reaction": "COC(=O)CNC(=O)OCC(=O)O + ClCl → COC(=O)CNC(=O)OC(Cl)C(=O)O + Cl", "delta_h_ev": -1.030, "gibbs_energy_of_reaction_ev": -1.008}
{"reaction": "COC(=O)CNC(=O)OCC(=O)O + O → COC(=O)CNC(=O)O + O=C(O)CO", "delta_h_ev": 0.039, "gibbs_energy_of_reaction_ev": -0.051}
{"reaction": "COC(=O)CNC(=O)OCC(=O)O + C → CNC(=O)OCC(=O)O + COC(C)=O", "delta_h_ev": 0.149, "gibbs_energy_of_reaction_ev": -0.022}
{"reaction": "COC(=O)CNC(=O)OCC(=O)O → COC(=O)CNC(=O)OC + O=C=O", "delta_h_ev": -0.324, "gibbs_energy_of_reaction_ev": -0.821}
{"reaction": "COC(=O)CNC(=O)OCC(=O)O + CO → COC(=O)CNC(=O)OCC(=O)OC + O", "delta_h_ev": -0.223, "gibbs_energy_of_reaction_ev": -0.166}
{"reaction": "COC(=O)CNC(=O)OCC(=O)O + O → COC(=O)CN + O=C(O)COC(=O)O", "delta_h_ev": 0.378, "gibbs_energy_of_reaction_ev": 0.295}
{"reaction": "COC(=O)CNC(=O)OCC(=O)O + C → CCOC(=O)NCC(=O)OC + O=CO", "delta_h_ev": 0.263, "gibbs_energy_of_reaction_ev": 0.156}
{"reaction": "COC(=O)CNC(=O)OCC(=O)O + ClCl → COC(=O)C(Cl)NC(=O)OCC(=O)O + Cl", "delta_h_ev": -1.186, "gibbs_energy_of_reaction_ev": -1.148}
{"reaction": "C#CCOC=CCF + Cl → C#CCOCC(Cl)CF", "delta_h_ev": -0.491, "gibbs_energy_of_reaction_ev": -0.030}
{"reaction": "C#CCOC=CCF + [H][H] → C=CCOC=CCF", "delta_h_ev": -1.865, "gibbs_energy_of_reaction_ev": -1.478}
{"reaction": "C#CCOC=CCF + O → C#CCOC(O)CCF", "delta_h_ev": -0.725, "gibbs_energy_of_reaction_ev": -0.222}
{"reaction": "C#CCOC=CCF + ClCl → C#CCOC=CC(F)Cl + Cl", "delta_h_ev": -1.335, "gibbs_energy_of_reaction_ev": -1.303}
{"reaction": "C#CCOC=CCF + Br → C#CCOCC(Br)CF", "delta_h_ev": -0.597, "gibbs_energy_of_reaction_ev": -0.123}
{"reaction": "C#CCOC=CCF + ClCl → C#CC(Cl)OC=CCF + Cl", "delta_h_ev": -1.171, "gibbs_energy_of_reaction_ev": -1.146}
{"reaction": "C#CCOC=CCF + [H][H] → C#CCOCCCF", "delta_h_ev": -1.199, "gibbs_energy_of_reaction_ev": -0.828}
{"reaction": "C#CCOC=CCF + Br → C#CCOC(Br)CCF", "delta_h_ev": -0.830, "gibbs_energy_of_reaction_ev": -0.360}
{"reaction": "C=CC=C(C=C)C=O + BrBr → C=CC(Br)C(Br)(C=C)C=O", "delta_h_ev": -0.636, "gibbs_energy_of_reaction_ev": -0.145}
{"reaction": "C=CC=C(C=C)C=O + C → C=C + C=CC(C=O)=CC", "delta_h_ev": 0.380, "gibbs_energy_of_reaction_ev": 0.318}
{"reaction": "C=CC=C(C=C)C=O + O → C=CC=C(C=O)CCO", "delta_h_ev": -0.393, "gibbs_energy_of_reaction_ev": 0.096}
{"reaction": "C=CC=C(C=C)C=O + C=CC=C → C=CC(C=O)=CC1CC=CCC1", "delta_h_ev": -1.544, "gibbs_energy_of_reaction_ev": -0.915}
{"reaction": "C=CC=C(C=C)C=O + Br → C=CC=C(C=O)C(C)Br", "delta_h_ev": -0.689, "gibbs_energy_of_reaction_ev": -0.210}
{"reaction": "C=CC=C(C=C)C=O + NO → C=CC=C(C=C)C=NO + O", "delta_h_ev": -0.494, "gibbs_energy_of_reaction_ev": -0.430}
{"reaction": "C=CC=C(C=C)C=O + C#N → C=CC=C(C=C)C(O)C#N", "delta_h_ev": -0.369, "gibbs_energy_of_reaction_ev": 0.114}
{"reaction": "C=CC=C(C=C)C=O + [H][H] → C=CC=C(C=C)CO", "delta_h_ev": -0.635, "gibbs_energy_of_reaction_ev": -0.257}
{"reaction": "C=CC1CC(=O)N(NC(C)=O)C1 + Cl → CC(=O)NN1CC(CCCl)CC1=O", "delta_h_ev": -0.638, "gibbs_energy_of_reaction_ev": -0.164}
{"reaction": "C=CC1CC(=O)N(NC(C)=O)C1 + C=CC=C → CC(=O)NN1CC(C2CC=CCC2)CC1=O", "delta_h_ev": -1.710, "gibbs_energy_of_reaction_ev": -1.062}
{"reaction": "C=CC1CC(=O)N(NC(C)=O)C1 + ClCl → C=CC1(Cl)CC(=O)N(NC(C)=O)C1 + Cl", "delta_h_ev": -1.282, "gibbs_energy_of_reaction_ev": -1.239}
{"reaction": "C=CC1CC(=O)N(NC(C)=O)C1 + Br → CC(=O)NN1CC(CCBr)CC1=O", "delta_h_ev": -0.744, "gibbs_energy_of_reaction_ev": -0.255}
{"reaction": "C=CC1CC(=O)N(NC(C)=O)C1 + Br → CC(=O)NN1CC(C(C)Br)CC1=O", "delta_h_ev": -0.860, "gibbs_energy_of_reaction_ev": -0.374}
{"reaction": "C=CC1CC(=O)N(NC(C)=O)C1 + O → C=CC1CC(=O)N(N)C1 + CC(=O)O", "delta_h_ev": 0.093, "gibbs_energy_of_reaction_ev": 0.018}
{"reaction": "C=CC1CC(=O)N(NC(C)=O)C1 + BrBr → CC(=O)NN1CC(C(Br)CBr)CC1=O", "delta_h_ev": -1.245, "gibbs_energy_of_reaction_ev": -0.715}
{"reaction": "C=CC1CC(=O)N(NC(C)=O)C1 + O → CC(=O)NN1CC(CCO)CC1=O", "delta_h_ev": -0.377, "gibbs_energy_of_reaction_ev": 0.112}
{"reaction": "NC(=O)CC(=O)CC=O + C → CCC(N)=O + O=CCC=O", "delta_h_ev": 0.458, "gibbs_energy_of_reaction_ev": 0.302}
{"reaction": "NC(=O)CC(=O)CC=O + CN → CN=C(CC=O)CC(N)=O + O", "delta_h_ev": -0.145, "gibbs_energy_of_reaction_ev": -0.054}
{"reaction": "NC(=O)CC(=O)CC=O + O → NC(=O)CC(=O)CC(O)O", "delta_h_ev": -0.465, "gibbs_energy_of_reaction_ev": 0.099}
{"reaction": "NC(=O)CC(=O)CC=O + C#N → N#CC(O)(CC=O)CC(N)=O", "delta_h_ev": -0.592, "gibbs_energy_of_reaction_ev": -0.068}
{"reaction": "NC(=O)CC(=O)CC=O + [H][H] → NC(=O)CC(=O)CCO", "delta_h_ev": -0.922, "gibbs_energy_of_reaction_ev": -0.487}
{"reaction": "NC(=O)CC(=O)CC=O + NO → NC(=O)CC(CC=O)=NO + O", "delta_h_ev": -0.504, "gibbs_energy_of_reaction_ev": -0.441}
{"reaction": "NC(=O)CC(=O)CC=O + OO → NC(=O)CC(=O)CC(=O)O + O", "delta_h_ev": -3.833, "gibbs_energy_of_reaction_ev": -3.770}
{"reaction": "NC(=O)CC(=O)CC=O + ClCl → NC(=O)C(Cl)C(=O)CC=O + Cl", "delta_h_ev": -1.081, "gibbs_energy_of_reaction_ev": -1.053}
{"reaction": "C=C(COC=CC(C)(C)C)c1ccc(F)cc1 + O[N+](=O)[O-] → C=C(COC=CC(C)(C)C)c1ccc(F)c([N+](=O)[O-])c1 + O", "delta_h_ev": -1.019, "gibbs_energy_of_reaction_ev": -0.946}
{"reaction": "C=C(COC=CC(C)(C)C)c1ccc(F)cc1 + C=CC=C → C=C(COC1CC=CCC1C(C)(C)C)c1ccc(F)cc1", "delta_h_ev": -1.610, "gibbs_energy_of_reaction_ev": -0.927}
{"reaction": "C=C(COC=CC(C)(C)C)c1ccc(F)cc1 + Br → CC(C)(C)C=COCC(CBr)c1ccc(F)cc1", "delta_h_ev": -0.661, "gibbs_energy_of_reaction_ev": -0.203}
{"reaction": "C=C(COC=CC(C)(C)C)c1ccc(F)cc1 + C → C=Cc1ccc(F)cc1 + CCOC=CC(C)(C)C", "delta_h_ev": 0.137, "gibbs_energy_of_reaction_ev": -0.033}
{"reaction": "C=C(COC=CC(C)(C)C)c1ccc(F)cc1 + Cl → C=C(COC(Cl)CC(C)(C)C)c1ccc(F)cc1", "delta_h_ev": -0.777, "gibbs_energy_of_reaction_ev": -0.297}
{"reaction": "C=C(COC=CC(C)(C)C)c1ccc(F)cc1 + C → C=C(C)c1ccc(F)cc1 + COC=CC(C)(C)C", "delta_h_ev": 0.173, "gibbs_energy_of_reaction_ev": 0.021}
{"reaction": "C=C(COC=CC(C)(C)C)c1ccc(F)cc1 + ClCl → C=C(COC=CC(C)(C)C)c1ccc(F)cc1Cl + Cl", "delta_h_ev": -1.184, "gibbs_energy_of_reaction_ev": -1.160}
{"reaction": "C=C(COC=CC(C)(C)C)c1ccc(F)cc1 + O → CC(C)(C)C=COCC(C)(O)c1ccc(F)cc1", "delta_h_ev": -0.585, "gibbs_energy_of_reaction_ev": -0.096}